**Reaction energies, calculated (isolated molecules, 298.15 K, from a machine-learned potential, ±2 kJ/mol)**

reaction: reaction enthalpy (kJ/mol); Gibbs energy of reaction (kJ/mol)
O=CC=CC(O)O + O ⇌ O=CC(O)CC(O)O: -47; 5
O=CC=CC(O)O + C ⇌ C=CC(O)O + CC=O: 25; 17
O=CC=CC(O)O + ClCl ⇌ O=CC=CC(O)(O)Cl + Cl: -136; -129
O=CC=CC(O)O ⇌ O=CC=CC(=O)O + [H][H]: 7; -28
O=CC=CC(O)[SiH3] + O ⇌ O=CC(O)CC(O)[SiH3]: -36; 13
O=CC=CC(O)[SiH3] + Cl ⇌ O=CCC(Cl)C(O)[SiH3]: -49; -4
O=CC=CC(O)[SiH3] ⇌ O=CC=CC(=O)[SiH3] + [H][H]: 82; 43
O=CC=CC(O)[SiH3] + O ⇌ OC(O)C=CC(O)[SiH3]: -14; 39
OC(C=CCF)CCl + C ⇌ C=CCF + CC(O)CCl: 16; 9
OC(C=CCF)CCl + O ⇌ OC(CCl)C(O)CCF: -56; -7
OC(C=CCF)CCl + Cl ⇌ OC(CCl)C(Cl)CCF: -67; -20
OC(C=CCF)CCl ⇌ C=C(O)C=CCF + Cl: 32; -12